## Heats of reaction, computed (gas phase, 298.15 K, machine-learned potential, ±0.03 eV)

| reaction | type | reaction enthalpy (eV) |
| --- | --- | --- |
| CCC1CCCC1(N)C#CF + ClCl = CCC1CCC(Cl)C1(N)C#CF + Cl | chlorination of a saturated carbon | -1.353 |
| CCC1CCCC1(N)C#CF + ClCl = NC1(C#CF)CCCC1CCCl + Cl | chlorination of a saturated carbon | -1.239 |
| CCC1CCCC1(N)C#CF + [H][H] = CCC1CCCC1(N)C=CF | hydrogenation of the C#C bond to C=C | -2.485 |
| CCC1CCCC1(N)C#CF + C = CC + CC1CCCC1(N)C#CF | exchange of groups with methane | 0.110 |
| CSC1(CC(=O)Nc2ncon2)CC1 + O[N+](=O)[O-] = CSC1(CC(=O)Nc2noc([N+](=O)[O-])n2)CC1 + O | nitration of the aromatic ring with nitric acid | -0.689 |
| CSC1(CC(=O)Nc2ncon2)CC1 + ClCl = CSC1(C(Cl)C(=O)Nc2ncon2)CC1 + Cl | chlorination of a saturated carbon | -1.163 |
| CSC1(CC(=O)Nc2ncon2)CC1 + OO = CS(=O)C1(CC(=O)Nc2ncon2)CC1 + O | oxidation of the sulfur atom with hydrogen peroxide | -2.310 |
| CSC1(CC(=O)Nc2ncon2)CC1 + [H][H] = CSC(C)(C)CC(=O)Nc1ncon1 | opening of the three-membered ring with hydrogen | -1.581 |
| CSC1(CC(=O)Nc2ncon2)CC1 + ClCl = CSC1(CC(=O)Nc2ncon2)CC1Cl + Cl | chlorination of a saturated carbon | -1.164 |
| CSC1(CC(=O)Nc2ncon2)CC1 + C = CCC1(SC)CC1 + O=CNc1ncon1 | exchange of groups with methane | 0.316 |
| CSC1(CC(=O)Nc2ncon2)CC1 + O = CSC1(CC(=O)O)CC1 + Nc1ncon1 | hydrolysis of the C(=O)-N bond | -0.061 |
| CSC1(CC(=O)Nc2ncon2)CC1 + C = CC(=O)Nc1ncon1 + CSC1(C)CC1 | exchange of groups with methane | 0.075 |
| CC(C)(C)Cc1nnsn1 + ClCl = CC(C)(C)C(Cl)c1nnsn1 + Cl | chlorination of a saturated carbon | -1.131 |
| CC(C)(C)Cc1nnsn1 + C = CC + CC(C)Cc1nnsn1 | exchange of groups with methane | 0.222 |
| CC(C)(C)Cc1nnsn1 + ClCl = CC(C)(CCl)Cc1nnsn1 + Cl | chlorination of a saturated carbon | -1.220 |